Bond dissociation enthalpies (calculated, isolated molecules, 298.15 K, ±0.5 kcal/mol)

CC=COCOC:

bond: radicals formed | bond dissociation enthalpy (kcal/mol)
C-H: C[C]=COCOC + [H] | 110.5
C-H: CC=[C]OCOC + [H] | 110.3
C-C: [CH3] + [CH]=COCOC | 103.0
C-O: [CH]=CC + COC[O] | 98.5
C-H: [CH2]OCOC=CC + [H] | 97.9
C-H: CC=CO[CH]OC + [H] | 97.8
C-O: [CH2]OC=CC + C[O] | 89.1
C-H: [CH2]C=COCOC + [H] | 86.6
C-O: CC=COC[O] + [CH3] | 84.0
C-O: CC=C[O] + [CH2]OC | 63.6

CCC=COCSC:

C-H: CCC=[C]OCSC + [H] | 109.7
C-H: CC[C]=COCSC + [H] | 109.0
C-H: [CH2]CC=COCSC + [H] | 101.7
C-C: [CH2]C + [CH]=COCSC | 100.6
C-O: [CH]=CCC + CSC[O] | 98.1
C-H: [CH2]SCOC=CCC + [H] | 94.7
C-H: CCC=CO[CH]SC + [H] | 93.4
C-H: C[CH]C=COCSC + [H] | 84.7
C-S: CCC=COC[S] + [CH3] | 73.8
C-C: [CH3] + [CH2]C=COCSC | 73.1
C-S: [CH2]OC=CCC + C[S] | 71.2
C-O: CCC=C[O] + [CH2]SC | 54.2

CCCOC=CP(C)C:

C-H: CCCO[C]=CP(C)C + [H] | 108.8
C-H: CCCOC=[C]P(C)C + [H] | 102.5
C-H: [CH2]CCOC=CP(C)C + [H] | 101.7
C-O: CCC[O] + [CH]=CP(C)C | 101.5
C-H: C[CH]COC=CP(C)C + [H] | 100.0
C-H: [CH2]P(C)C=COCCC + [H] | 97.5
C-H: CC[CH]OC=CP(C)C + [H] | 97.5
C-C: [CH3] + [CH2]COC=CP(C)C | 90.7
C-C: [CH2]C + [CH2]OC=CP(C)C | 88.8
C-P: [CH]=COCCC + C[P]C | 87.6
C-P: CCCOC=C[P]C + [CH3] | 71.6
C-O: [CH2]CC + CP(C)C=C[O] | 61.7